Proton affinities (computed, gas phase, 298.15 K, ±1.8 kJ/mol):

**CCC=NN**

ion formed	atom	proton affinity (kJ/mol)
CCC=[NH+]N	N	903
CCC=N[NH3+]	N	875

**COC(=O)C=NN**

ion formed	atom	proton affinity (kJ/mol)
COC(=[OH+])C=NN	O	869
COC(=O)C=[NH+]N	N	859
COC(=O)C=N[NH3+]	N	856
C[OH+]C(=O)C=NN	O	782

**COC=NN**

ion formed	atom	proton affinity (kJ/mol)
COC=[NH+]N	N	911
COC=N[NH3+]	N	895
C[OH+]C=NN	O	764

**COCC=NN**

ion formed	atom	proton affinity (kJ/mol)
COCC=[NH+]N	N	915
COCC=N[NH3+]	N	903

**COc1ccc(C=NN)cc1**

ion formed	atom	proton affinity (kJ/mol)
COc1ccc(C=[NH+]N)cc1	N	940
COc1ccc(C=N[NH3+])cc1	N	897
C[OH+]c1ccc(C=NN)cc1	O	795

**CP(C)C=NN**

ion formed	atom	proton affinity (kJ/mol)
C[PH+](C)C=NN	P	960
CP(C)C=[NH+]N	N	908
CP(C)C=N[NH3+]	N	884

**CS(=O)C=NN**

ion formed	atom	proton affinity (kJ/mol)
CS(=[OH+])C=NN	O	894
CS(=O)C=N[NH3+]	N	871
CS(=O)C=[NH+]N	N	870

**Cc1ccc(C=NN)cc1**

ion formed	atom	proton affinity (kJ/mol)
Cc1ccc(C=[NH+]N)cc1	N	922
Cc1ccc(C=N[NH3+])cc1	N	888

**N#CCC=NN**

ion formed	atom	proton affinity (kJ/mol)
N#CCC=[NH+]N	N	853
N#CCC=N[NH3+]	N	832
[NH+]#CCC=NN	N	806

**NN=CB(O)O**

ion formed	atom	proton affinity (kJ/mol)
N[NH+]=CB(O)O	N	888
[NH3+]N=CB(O)O	N	866

**NN=CBr**

ion formed	atom	proton affinity (kJ/mol)
N[NH+]=CBr	N	832
[NH3+]N=CBr	N	826

**NN=CC(=O)O**

ion formed	atom	proton affinity (kJ/mol)
NN=CC(O)=[OH+]	O	846
N[NH+]=CC(=O)O	N	840
[NH3+]N=CC(=O)O	N	835
NN=CC(=O)[OH2+]	O	753